# Geometry, computed (gas phase, Å, at the energy minimum)

10
C4H4O2
H 1.168 -0.236 -1.236
O -1.505 -1.250 -2.489
O 1.331 1.703 0.507
H -1.233 -0.062 0.731
C -0.713 -0.868 -1.728
H 0.264 1.299 2.159
H 0.144 -1.010 1.227
C 0.176 -0.439 -0.863
C -0.160 -0.182 0.575
C 0.528 1.045 1.117

Structure: O=C=CCC=O

13
C6H5FO
H -0.323 -0.348 1.915
C 1.385 -0.163 -0.512
O -2.480 0.666 0.343
H 1.899 0.962 1.215
H 2.395 -0.224 -0.892
F -0.496 1.644 1.899
C -1.363 0.226 0.187
C -0.986 -0.620 -0.957
H -1.789 -0.996 -1.574
H 0.575 -1.337 -2.173
C 0.311 -0.779 -1.284
C 1.126 0.484 0.631
C -0.253 0.487 1.202

Structure: O=C1C=CC=C[C@H]1F

38
C12H19BN2O3S
H 0.178 1.801 3.501
H -0.760 -1.389 -1.598
C 0.211 -0.895 3.830
H -1.164 -3.673 5.125
H 3.458 3.355 1.420
H 1.492 0.466 -4.687
C -0.967 -0.433 -2.084
H 1.524 1.469 -0.815
H -2.009 0.153 -3.885
C -0.138 -0.740 -4.409
H 1.435 1.745 -2.955
C 2.704 2.613 1.494
H -1.496 -0.557 2.528
H -1.629 0.227 4.100
B -0.248 -2.400 3.994
C 0.231 0.344 0.399
H -0.995 1.859 2.174
S 1.536 -0.737 2.586
H 0.518 -1.527 -4.022
H 0.564 -0.479 4.774
C 1.853 1.764 1.594
H -0.589 -0.358 0.454
O -0.560 2.217 -3.148
N 0.252 0.359 -2.024
C -0.289 1.220 2.704
O -0.889 -2.753 5.141
H -0.399 -0.991 -5.436
N 0.529 0.568 -4.404
C 0.699 0.768 -0.784
O -0.085 -3.321 3.007
H -0.647 2.481 -4.068
C -1.376 -0.662 -3.537
H 0.421 -2.942 2.278
C 0.478 1.248 -3.127
C 0.808 0.753 1.724
H -1.772 0.057 -1.527
C -0.935 -0.020 3.296
H -1.947 -1.586 -3.613

Structure: C#C[C@]1(/C=C/N2CCCN[C@H]2O)CC[C@@H](B(O)O)S1